## Reaction enthalpies from bond strengths, computed (gas phase, 298.15 K, bond dissociation enthalpies in kJ/mol, machine-learned potential, ±2 kJ/mol)

O=C(O)c1cc(O)no1 + hydrogen peroxide (OO) → O=C(O)O + Oc1cc(O)on1; broken C-C in O=C(O)c1cc(O)no1 453, O-O in hydrogen peroxide (OO) 210; formed C-O in O=C(O)O 465, C-O in Oc1cc(O)on1 499; ΔH 663 - 964 = -301 kJ/mol

O=Cc1cc(CO)no1 + hydrogen chloride (Cl) → O=Cc1onc(CO)c1Cl + hydrogen ([H][H]); broken C-H in O=Cc1cc(CO)no1 513, Cl-H in hydrogen chloride (Cl) 431; formed C-Cl in O=Cc1onc(CO)c1Cl 426, H-H in hydrogen ([H][H]) 435; ΔH 944 - 861 = 83 kJ/mol

O=Cc1cc(Cl)no1 + hydrogen ([H][H]) → hydrogen chloride (Cl) + O=Cc1ccno1; broken Cl-C in O=Cc1cc(Cl)no1 410, H-H in hydrogen ([H][H]) 435; formed Cl-H in hydrogen chloride (Cl) 431, C-H in O=Cc1ccno1 493; ΔH 845 - 924 = -79 kJ/mol